# Isomers, calculated (gas phase, 298.15 K)

## C16H13N3O (±4 kJ/mol)

{"isomer": "C(=C\\c1cccc2ccccc12)/COc1ccnnn1", "delta_h_relative_to_the_lowest_isomer_listed_kj_per_mol": 306}
{"isomer": "COc1cnnc(/C=N/c2ccc3ccccc3c2)c1", "delta_h_relative_to_the_lowest_isomer_listed_kj_per_mol": 232}
{"isomer": "c1ccc(Oc2cccc(Cc3cccnn3)c2)nc1", "delta_h_relative_to_the_lowest_isomer_listed_kj_per_mol": 210}
{"isomer": "CC(=O)c1cnc2cccc(Cc3ccnnc3)c2c1", "delta_h_relative_to_the_lowest_isomer_listed_kj_per_mol": 166}
{"isomer": "N#Cc1ccc2c([C@H](CN)c3cnco3)cccc2c1", "delta_h_relative_to_the_lowest_isomer_listed_kj_per_mol": 125}
{"isomer": "O=C(Nc1ccccc1)Nc1ccc2cnccc2c1", "delta_h_relative_to_the_lowest_isomer_listed_kj_per_mol": 0}

## C8H17BN2O5 (±1.1 kJ/mol)

{"isomer": "CN[C@H]1COC[C@@](/C=C/B(O)O)(NO)[C@@H]1O", "delta_h_relative_to_the_lowest_isomer_listed_kj_per_mol": 20}
{"isomer": "CN[C@H]1COC[C@](/C=C/B(O)O)(NO)[C@@H]1O", "delta_h_relative_to_the_lowest_isomer_listed_kj_per_mol": 17}
{"isomer": "CN[C@H]1COC[C@@](/C=C/B(O)O)(NO)[C@H]1O", "delta_h_relative_to_the_lowest_isomer_listed_kj_per_mol": 7}
{"isomer": "CN[C@H]1COC[C@](/C=C\\B(O)O)(NO)[C@@H]1O", "delta_h_relative_to_the_lowest_isomer_listed_kj_per_mol": 0}

## C8H11F3O2 (±1 kJ/mol)

{"isomer": "O=C(O)[C@H]1CCC[C@H](C(F)(F)F)C1", "delta_h_relative_to_the_lowest_isomer_listed_kj_per_mol": 0}
{"isomer": "O=C(O)[C@H]1CCC[C@@H](C(F)(F)F)C1", "delta_h_relative_to_the_lowest_isomer_listed_kj_per_mol": 0}

## C7H13F2NOS (±0.9 kJ/mol)

{"isomer": "O[C@H]1CC[C@H](NC(F)F)CSC1", "delta_h_relative_to_the_lowest_isomer_listed_kj_per_mol": 2}
{"isomer": "O[C@H]1CC[C@@H](NC(F)F)CSC1", "delta_h_relative_to_the_lowest_isomer_listed_kj_per_mol": 0}

## C7H12N2O3 (±0.9 kJ/mol)

{"isomer": "NC(=O)[C@H]1CCC[C@H](C(N)=O)O1", "delta_h_relative_to_the_lowest_isomer_listed_kj_per_mol": 2}
{"isomer": "NC(=O)[C@H]1CCC[C@@H](C(N)=O)O1", "delta_h_relative_to_the_lowest_isomer_listed_kj_per_mol": 0}

## C19H32ClNOS2 (±1.4 kJ/mol)

{"isomer": "CC[C@]1(CSC2CCCCCCC2)C[C@H](C(N)=O)C[C@@]2(Cl)SC[C@H]12", "delta_h_relative_to_the_lowest_isomer_listed_kj_per_mol": 43}
{"isomer": "CC[C@]1(CSC2CCCCCCC2)C[C@H](C(N)=O)C[C@]2(Cl)SC[C@@H]12", "delta_h_relative_to_the_lowest_isomer_listed_kj_per_mol": 29}
{"isomer": "CC[C@]1(CSC2CCCCCCC2)C[C@H](C(N)=O)C[C@]2(Cl)SC[C@H]12", "delta_h_relative_to_the_lowest_isomer_listed_kj_per_mol": 6}
{"isomer": "CC[C@]1(CSC2CCCCCCC2)C[C@@H](C(N)=O)C[C@]2(Cl)SC[C@H]12", "delta_h_relative_to_the_lowest_isomer_listed_kj_per_mol": 0}